Heats of reaction, calculated (isolated molecules, 298.15 K, ±0.03 eV)

reaction	type	ΔH (eV)
NCC(CCO)CC(O)O → NCC(CC=O)CCO + O	reverse of the hydration of the carbonyl group	0.243
NCC(CC=NO)CCO + O → NCC(CC=O)CCO + NO	reverse of the oxime formation	0.532
NCC(CCO)CC(=O)O + O → NCC(CC=O)CCO + OO	reverse of the oxidation of the C(=O)-H group with hydrogen peroxide	3.782
COC(O)CC(CN)CCO → NCC(CC=O)CCO + CO	reverse of the addition of methanol to the carbonyl group	0.327
NC(Cl)C(CC=O)CCO + Cl → NCC(CC=O)CCO + ClCl	reverse of the chlorination of a saturated carbon	1.451
NCC(CC=O)CC(O)Cl + Cl → NCC(CC=O)CCO + ClCl	reverse of the chlorination of a saturated carbon	1.564
NCC(CC=O)CC=O + [H][H] → NCC(CC=O)CCO	reverse of the loss of hydrogen from the alcohol	-0.788
CCCO + NCCCC=O → NCC(CC=O)CCO + C	reverse of the exchange of groups with methane	-0.245
CS(=O)C(O)CC(Br)C=O → CS(=O)C(O)C=CC=O + Br	reverse of the addition of hydrogen bromide to the C=C bond	0.621
CS(=O)C(O)CCC=O → CS(=O)C(O)C=CC=O + [H][H]	reverse of the hydrogenation of the C=C bond	1.247
COC(O)C=CC(O)S(C)=O → CS(=O)C(O)C=CC=O + CO	reverse of the addition of methanol to the carbonyl group	0.399
CN=CC=CC(O)S(C)=O + O → CS(=O)C(O)C=CC=O + CN	reverse of the imine formation with methylamine	0.269
CS(=O)C(O)C=CC=NO + O → CS(=O)C(O)C=CC=O + NO	reverse of the oxime formation	0.595
O=CC=CC(O)S(=O)CCl + Cl → CS(=O)C(O)C=CC=O + ClCl	reverse of the chlorination of a saturated carbon	0.988
CS(=O)C(O)CC(O)C=O → CS(=O)C(O)C=CC=O + O	reverse of the addition of water to the C=C bond	0.464
CS(=O)C(O)C=CC(O)O → CS(=O)C(O)C=CC=O + O	reverse of the hydration of the carbonyl group	0.200
C=CCOCC(C)Cl → C=CCOCC=C + Cl	reverse of the addition of hydrogen chloride to the C=C bond	0.803
C=CCOC(Cl)C=C + Cl → C=CCOCC=C + ClCl	reverse of the chlorination of a saturated carbon	1.477
C=CCOCCC → C=CCOCC=C + [H][H]	reverse of the hydrogenation of the C=C bond	1.354
C=CCOCCCBr → C=CCOCC=C + Br	reverse of the addition of hydrogen bromide to the C=C bond	0.820
C=CCOCC1CC=CCC1 → C=CCOCC=C + C=CC=C	reverse of the Diels-Alder reaction with 1,3-butadiene	1.768
C=C + C=CCOCC → C=CCOCC=C + C	reverse of the exchange of groups with methane	-0.156
C=CCOCC(C)O → C=CCOCC=C + O	reverse of the addition of water to the C=C bond	0.652
C=CC + C=CCOC → C=CCOCC=C + C	reverse of the exchange of groups with methane	-0.179
NC1CCN(O)C1 + 2 O → O=[N+]([O-])C1CCN(O)C1 + 3 [H][H]	reverse of the reduction of the nitro group with hydrogen	4.438
O=[N+]([O-])C1CN(O)CC1Cl + Cl → O=[N+]([O-])C1CCN(O)C1 + ClCl	reverse of the chlorination of a saturated carbon	1.119
O=[N+]([O-])C1CC(Cl)N(O)C1 + Cl → O=[N+]([O-])C1CCN(O)C1 + ClCl	reverse of the chlorination of a saturated carbon	1.316
CNC1C=CCCC1 + O → CNC1CCCC(O)C1	reverse of the loss of water	-0.489
CNC1CC=CCC1 + O → CNC1CCCC(O)C1	reverse of the loss of water	-0.438
CNC1CCCC(=O)C1 + [H][H] → CNC1CCCC(O)C1	reverse of the loss of hydrogen from the alcohol	-0.622
CNC1(Cl)CCCC(O)C1 + Cl → CNC1CCCC(O)C1 + ClCl	reverse of the chlorination of a saturated carbon	1.654
CNC1CCCC(O)(Cl)C1 + Cl → CNC1CCCC(O)C1 + ClCl	reverse of the chlorination of a saturated carbon	1.579
CBC(Cl)c1ccccc1 + Cl → CBCc1ccccc1 + ClCl	reverse of the chlorination of a saturated carbon	1.272
CBCc1ccc(Cl)cc1 + Cl → CBCc1ccccc1 + ClCl	reverse of the chlorination of the aromatic ring	1.277
CBC + Cc1ccccc1 → CBCc1ccccc1 + C	reverse of the exchange of groups with methane	-0.066
ClCBCc1ccccc1 + Cl → CBCc1ccccc1 + ClCl	reverse of the chlorination of a saturated carbon	1.181
CC(C)(C)CC1CC=CCC1S → CC(C)(C)CC=CS + C=CC=C	reverse of the Diels-Alder reaction with 1,3-butadiene	1.569
CC(C)(C)C(Cl)C=CS + Cl → CC(C)(C)CC=CS + ClCl	reverse of the chlorination of a saturated carbon	1.282
CC(C)C + CCC=CS → CC(C)(C)CC=CS + C	reverse of the exchange of groups with methane	-0.249
CC(C)(C)CC(Cl)CS → CC(C)(C)CC=CS + Cl	reverse of the addition of hydrogen chloride to the C=C bond	0.545
CC(C)(C)CC(O)CS → CC(C)(C)CC=CS + O	reverse of the addition of water to the C=C bond	0.410
CC(C)(C)C + CC=CS → CC(C)(C)CC=CS + C	reverse of the exchange of groups with methane	-0.128
CC(C)(C)CCC(O)S → CC(C)(C)CC=CS + O	reverse of the addition of water to the C=C bond	0.411
CC(C)(C)CC(Br)CS → CC(C)(C)CC=CS + Br	reverse of the addition of hydrogen bromide to the C=C bond	0.627
C#CC=CCN → C#CC=C=CN + [H][H]	reverse of the hydrogenation of the C=C bond	1.709
C#CC=CC(N)Cl → C#CC=C=CN + Cl	reverse of the addition of hydrogen chloride to the C=C bond	1.290
C#C + CC=C=CN → C#CC=C=CN + C	reverse of the exchange of groups with methane	-0.309
C#CC(Br)C=CN → C#CC=C=CN + Br	reverse of the addition of hydrogen bromide to the C=C bond	1.215
C#CCC(Cl)=CN → C#CC=C=CN + Cl	reverse of the addition of hydrogen chloride to the C=C bond	1.301
C#CC(Br)C(Br)=CN → C#CC=C=CN + BrBr	reverse of the addition of bromine to the C=C bond	1.716
C#CC=C(Br)C(N)Br → C#CC=C=CN + BrBr	reverse of the addition of bromine to the C=C bond	1.835
C#CC1CC=CCC1=CN → C#CC=C=CN + C=CC=C	reverse of the Diels-Alder reaction with 1,3-butadiene	2.303